Torsional energies, calculated (gas phase, the rest relaxed at each angle, atoms numbered as in the SMILES, hydrogens last, ±0.4 kJ/mol)

N=CCCCl:

C2-C3-C4-Cl5 angle (degrees): energy (kJ/mol)
- 0: 22
- 60: 0
- 120: 13
- 180: 0
- 240: 13
- 300: 0

Cc1ccc([C@@H]2CCOC2=O)cc1:

C4-C5-C6-C7 angle (degrees): energy (kJ/mol)
- 0: 2
- 60: 1
- 120: 4
- 180: 2
- 240: 1
- 300: 3

CC=C=C[C@@H]1CO1:

C3-C4-C5-C6 angle (degrees): energy (kJ/mol)
- 0: 7
- 60: 6
- 120: 14
- 180: 4
- 240: 5
- 300: 9